## Isomers, calculated (gas phase, 298.15 K, ±1.3 kJ/mol)

### C5H9NO

isomer,relative enthalpy (kJ/mol)
CN1CCCC1=O,0.0
CC(=O)N1C[C@H]1C,116.3
C=CCOC(C)=N,122.4
CC/N=C/CC=O,123.0
CC(=O)[C@H]1CCN1,141.4
N/C=C/C=C/CO,145.2
C=CO[C@H](N)C=C,182.6
N[C@H]1C[C@@H]1[C@@H]1CO1,248.7

### C12H23F2N5OS

isomer,relative enthalpy (kJ/mol)
CC[C@H]1CNC[C@@H]1/N=N/[C@]1(C(N)(F)F)NCSC[C@@H]1OC,0.0
CC[C@H]1CNC[C@H]1/N=N/[C@]1(C(N)(F)F)NCSC[C@H]1OC,12.1
CC[C@H]1CNC[C@H]1/N=N/[C@@]1(C(N)(F)F)NCSC[C@H]1OC,12.8

### C11H24N2OSi

isomer,relative enthalpy (kJ/mol)
C[C@]1(C(N)=O)CCC[C@@H](N)[C@@H]1[Si](C)(C)C,0.0
C[C@]1(C(N)=O)CCC[C@H](N)[C@H]1[Si](C)(C)C,3.2
C[C@]1(C(N)=O)CCC[C@@H](N)[C@H]1[Si](C)(C)C,5.4
C[C@]1(C(N)=O)CCC[C@H](N)[C@@H]1[Si](C)(C)C,19.4